Conformers, calculated (gas phase, atoms numbered as in the SMILES, hydrogens last, ±0.004 eV)

N[C@@H](/C=N/O)[C@@]1(/C=N/[C@]2(CO)CC[C@H](CCO)SCS2)C[C@@H]1Br:

conformer: shape | ΔE (eV)
- 1: H24-N1-C2-C3 -170°; N1-C2-C3-N4 -135°; C3-N4-O5-H28 -180°; N1-C2-C6-C7 -61°; C2-C6-C7-N8 114° | 0.000
- 2: H24-N1-C2-C3 145°; N1-C2-C3-N4 -17°; C3-N4-O5-H28 -178°; N1-C2-C6-C7 163°; C2-C6-C7-N8 5°; hydrogen bond O17-H···O5 2.03 Å | 0.029
- 3: H24-N1-C2-C3 -42°; N1-C2-C3-N4 15°; C3-N4-O5-H28 178°; N1-C2-C6-C7 -58°; C2-C6-C7-N8 149° | 0.138
- 4: H24-N1-C2-C3 172°; N1-C2-C3-N4 -141°; C3-N4-O5-H28 -178°; N1-C2-C6-C7 -59°; C2-C6-C7-N8 -2° | 0.213
- 5: H24-N1-C2-C3 -46°; N1-C2-C3-N4 -123°; C3-N4-O5-H28 180°; N1-C2-C6-C7 -178°; C2-C6-C7-N8 148°; hydrogen bond O11-H···N8 2.24 Å | 0.213

N[C@@H](/C=N/O)[C@@]1(/C=N\[C@@]2(CO)CC[C@@H](CCO)SCS2)C[C@@H]1Br:

- 1: H24-N1-C2-C3 -174°; N1-C2-C3-N4 -130°; C3-N4-O5-H28 -177°; N1-C2-C6-C7 57°; C2-C6-C7-N8 77° | 0.000
- 2: H24-N1-C2-C3 58°; N1-C2-C3-N4 16°; C3-N4-O5-H28 179°; N1-C2-C6-C7 60°; C2-C6-C7-N8 84°; hydrogen bond O11-H···N8 2.18 Å | 0.133
- 3: H24-N1-C2-C3 70°; N1-C2-C3-N4 -5°; C3-N4-O5-H28 177°; N1-C2-C6-C7 -176°; C2-C6-C7-N8 89°; hydrogen bond O11-H···N8 2.27 Å | 0.181
- 4: H24-N1-C2-C3 62°; N1-C2-C3-N4 -126°; C3-N4-O5-H28 -179°; N1-C2-C6-C7 53°; C2-C6-C7-N8 75° | 0.231
- 5: H24-N1-C2-C3 155°; N1-C2-C3-N4 -4°; C3-N4-O5-H28 -179°; N1-C2-C6-C7 60°; C2-C6-C7-N8 82° | 0.252